Proton affinities of N#CCCOCOCCN (computed, isolated molecules, 298.15 K, machine-learned potential, ±0.02 eV)

ion formed,atom,proton affinity (eV)
N#CCCOCOCC[NH3+],N,10.187
[NH+]#CCCOCOCCN,N,8.443